Computed enthalpies of isomers (isolated molecules, 298.15 K):

C12H10FNO (±0.011 eV):

isomer: relative enthalpy (eV)
- C=CO[C@@H](C#N)/C=C/c1ccc(F)cc1: 0.000
- C=CO[C@@H](C#N)/C=C\c1ccc(F)cc1: 0.063

C6H8N2 (±0.016 eV):

- CNc1ccncc1: 0.000
- c1nc2c([nH]1)CCC2: 0.071
- c1cc2c([nH]1)CCN2: 0.693
- NNc1ccccc1: 0.720
- C=Cc1[nH]ncc1C: 0.727

C8H10N4O4S (±0.03 eV):

- O=C(O[C@@]12COCC[C@@H]1SCO2)n1cnnn1: 0.000
- O=[N+]([O-])[C@@H]1SCOC[C@@H]1[C@H](O)c1ncncn1: 1.316

C10H9BrO (±0.01 eV):

- Brc1cccc(/C=C/[C@@H]2CO2)c1: 0.000
- Brc1cccc(/C=C\[C@@H]2CO2)c1: 0.078

C3H4N6O5S (±0.011 eV):

- O=C(O)NS(=O)(=O)c1nnnn1/C=N\O: 0.000
- O=C(O)NS(=O)(=O)c1nnnn1/C=N/O: 0.009

C10H12O3 (±0.01 eV):

- C#C/C=C/CO[C@@H](C=C)OC(C)=O: 0.000
- C#C/C=C\CO[C@@H](C=C)OC(C)=O: 0.010